Proton affinities of COP(=O)(OC)OCCCOC(C)=O, calculated (isolated molecules, 298.15 K, machine-learned potential, ±0.6 kcal/mol):

ion formed	atom	proton affinity (kcal/mol)
COP(=[OH+])(OC)OCCCOC(C)=O	O	225.4